Enthalpies of homolysis (calculated, isolated molecules, 298.15 K, ±0.02 eV)

O=[N+]([O-])OC=CCO:

| bond | radicals formed | enthalpy of homolysis (eV) |
| --- | --- | --- |
| C-H | O=[N+]([O-])OC=[C]CO + hydrogen atom ([H]) | 4.885 |
| C-H | O=[N+]([O-])O[C]=CCO + hydrogen atom ([H]) | 4.818 |
| O-H | [O]CC=CO[N+](=O)[O-] + hydrogen atom ([H]) | 4.589 |
| C-C | [CH]=CO[N+](=O)[O-] + [CH2]O | 4.366 |
| C-O | [O][N+](=O)[O-] + [CH]=CCO | 4.016 |
| C-H | O=[N+]([O-])OC=C[CH]O + hydrogen atom ([H]) | 3.458 |
| C-O | [CH2]C=CO[N+](=O)[O-] + hydroxyl radical ([OH]) | 3.382 |
| N-O | O=[N+][O-] + [O]C=CCO | 0.631 |

NCCC=CC(=O)CN:

| bond | radicals formed | enthalpy of homolysis (eV) |
| --- | --- | --- |
| C-H | NCCC=[C]C(=O)CN + hydrogen atom ([H]) | 4.720 |
| C-H | NCC[C]=CC(=O)CN + hydrogen atom ([H]) | 4.680 |
| C-C | [CH2]CN + [CH]=CC(=O)CN | 4.422 |
| N-H | [NH]CC(=O)C=CCCN + hydrogen atom ([H]) | 4.344 |
| N-H | [NH]CCC=CC(=O)CN + hydrogen atom ([H]) | 4.337 |
| C-C | [CH]=CCCN + NC[C]=O | 4.184 |
| C-H | N[CH]CC=CC(=O)CN + hydrogen atom ([H]) | 3.984 |
| C-N | amino radical ([NH2]) + [CH2]CC=CC(=O)CN | 3.756 |
| C-H | NC[CH]C=CC(=O)CN + hydrogen atom ([H]) | 3.599 |
| C-N | [CH2]C(=O)C=CCCN + amino radical ([NH2]) | 3.517 |
| C-H | N[CH]C(=O)C=CCCN + hydrogen atom ([H]) | 3.367 |
| C-C | NCCC=C[C]=O + [CH2]N | 3.327 |
| C-C | [CH2]N + [CH2]C=CC(=O)CN | 2.844 |

COCC(C)=CC(C)C:

| bond | radicals formed | enthalpy of homolysis (eV) |
| --- | --- | --- |
| C-H | COCC(C)=[C]C(C)C + hydrogen atom ([H]) | 4.697 |
| C-H | [CH2]C(C)C=C(C)COC + hydrogen atom ([H]) | 4.424 |
| C-C | COC[C]=CC(C)C + methyl radical ([CH3]) | 4.339 |
| C-C | [CH]=C(C)COC + isopropyl radical (C[CH]C) | 4.287 |
| C-H | [CH2]OCC(C)=CC(C)C + hydrogen atom ([H]) | 4.162 |
| C-C | [CH2]OC + C[C]=CC(C)C | 4.101 |
| C-H | [CH2]C(=CC(C)C)COC + hydrogen atom ([H]) | 3.836 |
| C-H | COCC(C)=C[C](C)C + hydrogen atom ([H]) | 3.690 |
| C-O | methyl radical ([CH3]) + CC(=CC(C)C)C[O] | 3.629 |
| C-H | CO[CH]C(C)=CC(C)C + hydrogen atom ([H]) | 3.579 |
| C-C | C[CH]C=C(C)COC + methyl radical ([CH3]) | 3.179 |
| C-O | methoxy radical (C[O]) + [CH2]C(C)=CC(C)C | 3.110 |

OCCl:

| bond | radicals formed | enthalpy of homolysis (eV) |
| --- | --- | --- |
| O-H | [O]CCl + hydrogen atom ([H]) | 4.560 |
| C-H | O[CH]Cl + hydrogen atom ([H]) | 4.139 |
| C-O | hydroxyl radical ([OH]) + [CH2]Cl | 4.101 |
| C-Cl | [CH2]O + chlorine atom ([Cl]) | 3.608 |

OCC1CC(F)CO1:

| bond | radicals formed | enthalpy of homolysis (eV) |
| --- | --- | --- |
| C-F | OCC1C[CH]CO1 + fluorine atom ([F]) | 4.910 |
| O-H | [O]CC1CC(F)CO1 + hydrogen atom ([H]) | 4.652 |
| C-H | OCC1C[C](F)CO1 + hydrogen atom ([H]) | 4.392 |
| C-H | OCC1[CH]C(F)CO1 + hydrogen atom ([H]) | 4.366 |
| C-O | hydroxyl radical ([OH]) + [CH2]C1CC(F)CO1 | 4.194 |
| C-H | O[CH]C1CC(F)CO1 + hydrogen atom ([H]) | 4.146 |
| C-H | OC[C]1CC(F)CO1 + hydrogen atom ([H]) | 4.112 |
| C-H | OCC1CC(F)[CH]O1 + hydrogen atom ([H]) | 4.026 |
| C-C | [CH2]O + FC1C[CH]OC1 | 3.708 |

N#CN1CC(N)CC1=O:

| bond | radicals formed | enthalpy of homolysis (eV) |
| --- | --- | --- |
| C-N | [C]#N + NC1C[N]C(=O)C1 | 5.052 |
| N-H | N#CN1CC([NH])CC1=O + hydrogen atom ([H]) | 4.405 |
| C-H | N#CN1[CH]C(N)CC1=O + hydrogen atom ([H]) | 4.165 |
| C-H | N#CN1CC(N)[CH]C1=O + hydrogen atom ([H]) | 4.157 |
| C-H | N#CN1C[C](N)CC1=O + hydrogen atom ([H]) | 3.963 |
| C-N | N#CN1C[CH]CC1=O + amino radical ([NH2]) | 3.699 |

N#CCNC(=O)CC#N:

| bond | radicals formed | enthalpy of homolysis (eV) |
| --- | --- | --- |
| C-C | [CH2]C(=O)NCC#N + [C]#N | 5.003 |
| N-H | N#CC[N]C(=O)CC#N + hydrogen atom ([H]) | 4.837 |
| C-C | [C]#N + [CH2]NC(=O)CC#N | 4.732 |
| C-N | N#CC[NH] + N#CC[C]=O | 4.314 |
| C-H | N#C[CH]C(=O)NCC#N + hydrogen atom ([H]) | 3.983 |
| C-N | [CH2]C#N + N#CCC([NH])=O | 3.791 |
| C-H | N#C[CH]NC(=O)CC#N + hydrogen atom ([H]) | 3.717 |
| C-C | N#CCN[C]=O + [CH2]C#N | 3.497 |